**Bonds broken and formed, computed (isolated molecules, 298.15 K, bond dissociation enthalpies in kJ/mol, machine-learned potential, ±2 kJ/mol)**

COCC=NCF + hydrogen peroxide (OO) -> COCC(O)=NCF + water (O): ΔH -322.7 kJ/mol
  broken: C-H in COCC=NCF 416.8, O-O in hydrogen peroxide (OO) 209.5
  formed: C-O in COCC(O)=NCF 452.6, H-O in water (O) 496.4

COCC=NCN + ammonia (N) -> NC=NCN + dimethyl ether (COC): ΔH -4.5 kJ/mol
  broken: C-C in COCC=NCN 356.8, N-H in ammonia (N) 448.6
  formed: C-N in NC=NCN 407.9, C-H in dimethyl ether (COC) 402.0

COCN=CCC(F)(F)F + hydrogen ([H][H]) -> CC(F)(F)F + C=NCOC: ΔH -29.2 kJ/mol
  broken: C-C in COCN=CCC(F)(F)F 388.9, H-H in hydrogen ([H][H]) 435.4
  formed: C-H in CC(F)(F)F 444.0, C-H in C=NCOC 409.5